Computed positions (nm) and forces (kJ/mol/nm, ±9), distorted molecules. Atoms in the order of the SMILES, hydrogens last

# C/C(=C/c1ccc(Cl)cc1)c1ccc(F)cc1

Energy above the relaxed shape: 215.5 kJ/mol

{"atoms": ["C", "C", "C", "C", "C", "C", "C", "Cl", "C", "C", "C", "C", "C", "C", "F", "C", "C", "H", "H", "H", "H", "H", "H", "H", "H", "H", "H", "H", "H"],
 "positions": [[-0.1359, 0.2387, -0.1646], [-0.0711, 0.1251, -0.1001], [-0.0856, 0.0071, -0.1681], [-0.0307, -0.1238, -0.1077], [-0.045, -0.1678, 0.0196], [-0.0064, -0.2945, 0.0672], [0.0525, -0.3815, -0.0331], [0.1019, -0.537, 0.0252], [0.0672, -0.3378, -0.1657], [0.0191, -0.2173, -0.2075], [-0.0138, 0.1425, 0.026], [0.117, 0.0973, 0.0434], [0.1767, 0.1206, 0.1766], [0.1081, 0.1911, 0.272], [0.1735, 0.2167, 0.3924], [-0.0197, 0.2293, 0.2536], [-0.08, 0.2116, 0.1299], [-0.0575, 0.3165, -0.1872], [-0.18, 0.2182, -0.2558], [-0.2131, 0.2902, -0.1063], [-0.1194, 0.0009, -0.2609], [-0.099, -0.0931, 0.0932], [-0.0173, -0.3214, 0.1615], [0.1207, -0.4152, -0.2335], [0.0288, -0.1945, -0.3043], [0.1739, 0.0582, -0.0278], [0.2763, 0.092, 0.1929], [-0.0594, 0.2801, 0.3362], [-0.1767, 0.2447, 0.1199]],
 "forces": [[1139.0, 3080.0, 686.0], [-2636.0, -1969.0, -3257.0], [3290.0, -627.0, 6332.0], [-513.0, -152.0, -4383.0], [-1528.0, 1212.0, 3426.0], [1287.0, 811.0, -6578.0], [-963.0, 1743.0, 2069.0], [148.0, 1.0, -458.0], [1261.0, -3246.0, -214.0], [-293.0, 515.0, 4585.0], [1506.0, 326.0, 1915.0], [-1392.0, 2657.0, 6385.0], [-1022.0, -150.0, -2897.0], [2220.0, -1052.0, 885.0], [-960.0, -210.0, -1312.0], [-407.0, 483.0, -555.0], [1988.0, -1070.0, 452.0], [-684.0, -400.0, 313.0], [-814.0, -798.0, -1787.0], [251.0, -189.0, 251.0], [-1541.0, -63.0, -3660.0], [1215.0, -1641.0, -1289.0], [-495.0, -1234.0, 3889.0], [-1112.0, 1570.0, 842.0], [178.0, 1134.0, -3297.0], [1929.0, -1709.0, -2830.0], [1081.0, -340.0, 261.0], [-1153.0, 681.0, 706.0], [-1982.0, 638.0, -482.0]]}

Bond to hydrogen, length, relaxed length, force on H away from its neighbour:
C1–H18 0.1127 0.1091 -814
C1–H19 0.1034 0.1088 2082
C1–H20 0.1096 0.1091 -132
C3–H21 0.0990 0.1086 3963
C5–H22 0.1180 0.1081 -2400
C6–H23 0.0987 0.1079 4108
C9–H24 0.1160 0.1081 -2053
C10–H25 0.0999 0.1082 3470
C12–H26 0.0992 0.1081 3812
C13–H27 0.1049 0.1081 1160
C16–H28 0.1048 0.1080 1324
C17–H29 0.1027 0.1081 2119

# C/C(C=O)=C/CCl

Energy above the relaxed shape: 144.6 kJ/mol

{"atoms": ["C", "C", "C", "O", "C", "C", "Cl", "H", "H", "H", "H", "H", "H", "H"],
 "positions": [[-0.167, 0.0518, -0.0844], [-0.0398, 0.0256, -0.0347], [0.0796, 0.0903, -0.0991], [0.0687, 0.1763, -0.198], [-0.0107, -0.0673, 0.0626], [0.1154, -0.1162, 0.1233], [0.1358, -0.0558, 0.294], [-0.1729, 0.0471, -0.1844], [-0.1861, 0.1675, -0.0645], [-0.2449, -0.0003, -0.0351], [0.1824, 0.0747, -0.0589], [-0.0935, -0.1079, 0.1063], [0.2171, -0.0684, 0.0692], [0.1224, -0.2191, 0.1164]],
 "forces": [[-2468.0, 4278.0, 2373.0], [5553.0, -1808.0, 1323.0], [-599.0, 3601.0, -3359.0], [199.0, -3577.0, 3889.0], [703.0, 1752.0, -1264.0], [3209.0, 4140.0, -1592.0], [-341.0, -518.0, -472.0], [-223.0, -468.0, -3458.0], [131.0, -2034.0, -340.0], [-640.0, -604.0, 328.0], [-795.0, -120.0, -202.0], [-2118.0, -1246.0, 1125.0], [-2744.0, -1467.0, 1263.0], [131.0, -1930.0, 387.0]]}

Bond to hydrogen, length, relaxed length, force on H away from its neighbour:
C1–H8 0.1003 0.1089 3483
C1–H9 0.1189 0.1090 -2056
C1–H10 0.1059 0.1088 921
C3–H11 0.1115 0.1099 -789
C5–H12 0.1020 0.1085 2696
C6–H13 0.1247 0.1082 -3348
C6–H14 0.1034 0.1086 1904